## Reaction energies, computed (gas phase, 298.15 K, machine-learned potential, ±0.9 kcal/mol)

reaction                                                                                          heat of reaction (kcal/mol)  Gibbs energy of reaction (kcal/mol)
CSCSC(=O)Cc1ccc(C#N)cc1 + chlorine (ClCl) = CSCSC(=O)Cc1ccc(C#N)c(Cl)c1 + hydrogen chloride (Cl)  -27.1                        -26.3
CSCSC(=O)Cc1ccc(C#N)cc1 + water (O) = CSCSC(=O)Cc1ccc(C(N)=O)cc1                                  -17.7                        -6.2
CSCSC(=O)Cc1ccc(C#N)cc1 + chlorine (ClCl) = CSC(Cl)SC(=O)Cc1ccc(C#N)cc1 + hydrogen chloride (Cl)  -23.6                        -22.9
CSCSC(=O)Cc1ccc(C#N)cc1 + hydrogen peroxide (OO) = CSCS(=O)C(=O)Cc1ccc(C#N)cc1 + water (O)        -42.0                        -40.9